Car of single atoms of C, C26, calculated

Start (Å):
C (-4.57, -0.00, 0.03); C (-3.31, 0.01, 0.07); C (-1.90, 0.07, 0.08); C (-0.58, 0.07, 0.11); C (0.78, -0.10, 0.14); C (2.22, 0.06, 0.03); C (3.58, -0.06, -0.00); C (4.59, 0.32, -0.08); C (4.65, 1.65, -0.07); C (3.45, 1.98, 0.04); C (2.26, 2.08, 0.03); C (1.59, 3.32, 0.10); C (0.58, 3.76, 0.04); C (-0.92, 3.83, -0.05); C (-1.98, 3.32, -0.02); C (-2.69, 2.12, 0.07); C (-3.76, 1.79, -0.11); C (-4.67, 1.43, 0.09); C (-1.51, -1.41, -0.10); C (-4.08, -1.34, 0.04); C (-3.46, -2.55, 0.02); C (-2.10, -2.50, -0.07); C (4.21, -1.46, 0.13); C (1.48, -1.35, -0.04); C (2.20, -2.45, -0.05); C (3.39, -2.62, 0.04)

Relaxed: C26
Energy released: 2965 kJ/mol, ±2%

Relaxed positions (Å):
C -3.78 0.65 0.04
C -2.63 -0.26 0.06
C -1.59 -1.10 0.07
C -0.49 -2.05 0.07
C 0.82 -2.25 0.06
C 2.17 -1.76 0.04
C 3.42 -1.10 0.01
C 3.55 0.31 0.00
C 3.46 1.52 -0.01
C 3.12 2.84 -0.02
C 2.54 3.91 -0.03
C 1.59 4.87 -0.04
C 0.47 5.38 -0.05
C -0.87 5.50 -0.05
C -2.03 5.06 -0.04
C -3.10 4.26 -0.03
C -3.66 3.14 -0.01
C -4.12 1.92 0.02
C -1.83 -2.52 0.08
C -3.97 -0.76 0.06
C -4.12 -2.10 0.07
C -3.12 -2.91 0.08
C 4.42 -2.10 0.00
C 1.98 -3.12 0.04
C 3.03 -4.01 0.03
C 4.20 -3.34 0.01


Ladder of single atoms of Cl and Na, Na9Cl7

Start (Å):
Cl (0.03, 2.16, -0.08); Cl (0.05, 4.42, -0.18); Na (-0.02, 6.64, -0.06); Cl (0.03, 8.95, 0.01); Cl (0.11, 11.14, -0.01); Na (-0.00, 13.24, 0.10); Na (4.67, 0.05, 0.06); Na (4.70, 2.27, -0.08); Cl (4.82, 4.39, 0.01); Na (4.69, 6.65, 0.01); Cl (4.60, 8.83, 0.03); Na (4.62, 11.29, 0.09); Na (4.67, 13.34, 0.00); Na (2.34, 2.48, 0.04); Na (2.38, 6.91, 0.20); Cl (2.35, 11.32, 0.01)

Relaxed: Na9Cl7
Energy released: 2001 kJ/mol, ±2%

Relaxed positions (Å):
Cl 2.41 1.15 -0.65
Cl 0.61 5.74 0.36
Na -0.76 8.00 0.33
Cl 1.32 9.43 1.30
Cl -1.96 9.90 -0.80
Na 0.06 11.34 -0.23
Na 3.57 -1.15 -0.25
Na 4.85 1.89 -0.04
Cl 4.42 4.47 -0.12
Na 5.97 6.44 -0.57
Cl 4.92 8.47 0.43
Na 3.54 10.73 0.55
Na 4.31 14.17 -0.01
Na 1.82 3.67 -0.46
Na 2.68 7.20 1.00
Cl 2.26 12.63 -0.70

Heated to 2200 K, 1.5 ps at each temperature: Na7Cl7 and 2 Na


Spider of single atoms of B and N, B19N19

Start (Å):
N (1.01, 1.26, -0.04); B (-0.32, 1.46, 0.13); B (-1.38, 0.46, 0.18); B (-1.34, -0.73, -0.01); B (-0.43, -1.40, 0.15); B (0.97, -1.27, -0.05); N (2.70, 1.19, 0.74); B (3.86, 1.64, 1.26); N (4.81, 2.12, 0.01); N (5.89, 2.53, -1.01); B (1.16, 2.93, 0.76); B (1.68, 3.97, 1.25); N (2.04, 4.82, 0.14); N (2.39, 5.75, -1.12); N (-1.24, 2.81, 0.78); N (-1.58, 4.04, 1.26); N (-1.99, 4.86, 0.12); N (-2.52, 5.79, -1.02); N (-2.81, 1.10, 0.84); B (-4.04, 1.55, 1.21); N (-4.96, 2.11, 0.11); B (-5.81, 2.31, -0.88); B (-2.71, -1.16, 0.70); B (-3.90, -1.68, 1.37); B (-4.86, -2.04, 0.01); B (-5.79, -2.41, -1.12); N (-1.12, -2.77, 0.77); N (-1.60, -3.98, 1.22); N (-1.95, -4.89, 0.10); N (-2.37, -5.86, -1.02); B (1.21, -2.78, 0.74); N (1.71, -3.89, 1.36); N (1.96, -4.94, -0.00); N (2.40, -5.70, -1.04); B (2.85, -1.20, 0.75); B (4.10, -1.50, 1.14); B (4.87, -1.98, 0.10); B (5.96, -2.50, -1.03)

Relaxed: B19N9 and 5 N2 (nitrogen)
Energy released: 1788 kcal/mol, ±2%

Relaxed positions (Å):
N -0.30 3.18 0.12
B -1.00 2.13 -0.14
B -1.89 0.72 -0.40
B -1.79 -0.58 0.64
B -0.41 -1.42 1.06
B 1.24 -1.36 0.76
N 2.73 1.12 0.80
B 2.77 2.42 0.87
N 5.85 3.13 0.99
N 6.88 2.84 0.73
B 0.85 3.74 0.46
B 2.35 3.95 0.84
N 3.12 5.13 1.02
N 3.73 6.05 1.17
N -3.70 3.43 1.90
N -4.32 2.62 1.49
N -5.08 4.05 -1.56
N -5.29 4.67 -2.45
N -2.75 0.72 -1.50
B -3.55 0.67 -2.49
N -4.41 0.64 -3.55
B -5.19 0.61 -4.53
B -1.19 -0.48 2.39
B -1.43 -0.05 3.87
B -2.80 -0.49 3.36
B -2.90 -0.67 1.82
N -0.81 -2.84 1.50
N -1.05 -3.90 1.70
N -2.74 -3.64 -1.52
N -2.49 -4.05 -2.51
B 2.21 -2.63 0.84
N 3.01 -3.64 0.93
N 0.96 -4.24 -1.89
N 1.57 -4.57 -2.74
B 2.06 -0.00 0.75
B 3.86 -4.63 1.13
B 4.88 -5.77 1.36
B 5.90 -6.86 1.64

Heated to 2200 K, 1.5 ps at each temperature: B19N7 and 6 N2


Spiral of single atoms of C, H, N and O, C8H7N7O7

Start (Å):
C (-0.29, 0.60, 0.02); N (-1.32, 0.10, 0.11); O (-0.90, -1.10, -0.04); H (0.12, -1.84, 0.02); C (1.30, -1.49, 0.01); N (2.09, -0.57, 0.03); O (2.44, 0.51, 0.08); H (2.07, 1.80, 0.03); C (1.09, 2.47, 0.00); N (-0.00, 3.00, -0.03); O (-1.22, 2.81, -0.04); H (-2.23, 2.41, -0.05); C (-2.97, 1.47, 0.06); N (-3.45, 0.28, -0.01); O (-3.51, -0.93, 0.18); H (-3.08, -2.18, 0.05); C (-2.27, -3.10, -0.02); N (-1.34, -3.66, -0.05); O (-0.24, -3.99, 0.02); H (1.10, -4.15, 0.01); C (2.09, -3.75, 0.05); N (3.04, -2.94, 0.03); O (4.06, -2.10, -0.01); H (4.55, -1.10, 0.05); C (4.69, 0.15, -0.02); N (4.53, 1.43, 0.07); O (4.16, 2.53, 0.06); H (3.59, 3.67, -0.06); C (2.65, 4.41, -0.05)

Relaxed: C2H2NO, 5 CHNO and CNO
Energy released: 2077 kJ/mol, ±2%

Heated to 2200 K, 1.5 ps at each temperature: 5 CHNO, C2H2, CNO and NO


Spring of single atoms of Li, Li24

Start (Å):
Li 2.11 1.57 0.32
Li 0.75 2.59 0.75
Li -0.85 2.47 1.12
Li -2.18 1.48 1.53
Li -2.61 -0.18 1.84
Li -2.06 -1.83 2.08
Li -0.44 -2.73 2.48
Li 1.15 -2.34 2.81
Li 2.37 -1.17 3.31
Li 2.64 0.56 3.69
Li 1.75 1.88 3.97
Li 0.20 2.71 4.28
Li -1.33 2.38 4.63
Li -2.63 1.05 5.04
Li -2.50 -0.73 5.45
Li -1.54 -2.14 5.80
Li -0.08 -2.75 6.13
Li 1.60 -2.16 6.39
Li 2.49 -0.76 6.93
Li 2.59 0.87 7.21
Li 1.44 2.26 7.52
Li -0.09 2.66 7.86
Li -1.88 2.08 8.35
Li -2.64 0.49 8.67

Relaxed: Li24
Energy released: 845 kcal/mol, ±2%

Relaxed positions (Å):
Li (0.88, -0.19, 1.86); Li (0.76, 2.90, 2.73); Li (-1.48, 1.49, 0.93); Li (-2.12, 3.55, 3.45); Li (-1.94, -1.60, 1.95); Li (-1.79, -4.28, 3.84); Li (-0.16, -2.05, 4.33); Li (-1.30, 0.65, 3.59); Li (2.77, -1.88, 3.68); Li (3.43, 1.22, 2.77); Li (1.48, 0.48, 4.62); Li (0.04, 5.31, 4.94); Li (-0.24, 2.61, 5.30); Li (-3.91, 0.80, 2.86); Li (-2.97, -1.48, 4.86); Li (-1.09, -3.16, 6.67); Li (1.14, -4.47, 4.90); Li (1.69, -1.78, 6.57); Li (-0.86, -0.01, 6.55); Li (3.94, 0.30, 5.74); Li (2.47, 3.29, 5.21); Li (1.51, 1.41, 7.41); Li (-0.99, 3.38, 7.66); Li (-3.02, 1.77, 5.75)

Heated to 2200 K, 1.5 ps at each temperature: Li17, Li2 and 5 Li


Star of single atoms of Si, Si21

Start (Å):
Si (0.00, 7.40, 0.05); Si (-0.71, 5.39, -0.06); Si (-1.33, 3.32, -0.07); Si (-1.96, 1.36, -0.02); Si (-2.64, -0.84, 0.06); Si (-3.21, -2.74, 0.07); Si (-4.05, -4.70, 0.05); Si (-1.93, -4.23, 0.07); Si (-0.21, -2.94, -0.06); Si (1.53, -1.79, 0.05); Si (3.15, -0.42, -0.07); Si (4.98, 0.83, 0.01); Si (6.66, 2.04, -0.05); Si (3.15, 2.18, 0.01); Si (1.00, 2.28, -0.03); Si (-3.23, 2.29, 0.02); Si (-5.34, 2.26, -0.09); Si (-4.98, 0.71, -0.06); Si (1.96, -4.18, 0.09); Si (3.61, -5.41, -0.02); Si (3.33, -2.72, 0.01)

Relaxed: Si21
Energy released: 790 kcal/mol, ±2%

Relaxed positions (Å):
Si (2.18, 3.43, 1.34); Si (0.00, 2.44, 1.35); Si (-0.56, 1.97, -1.11); Si (-2.15, -0.03, -0.54); Si (-1.68, -0.54, 1.81); Si (-2.09, -2.36, 0.30); Si (-2.99, -4.29, -0.40); Si (-0.71, -4.16, -0.60); Si (0.54, -2.27, -0.02); Si (0.45, -0.63, -1.80); Si (2.40, 0.63, -1.45); Si (0.23, 0.08, 0.68); Si (2.35, 1.08, 1.02); Si (1.66, 2.79, -0.88); Si (-1.43, 0.44, -2.76); Si (-2.22, 3.05, 0.27); Si (-1.99, 2.46, 2.58); Si (-3.41, 1.10, 1.13); Si (2.79, -2.61, 0.64); Si (3.86, -0.50, 0.05); Si (2.55, -2.00, -1.64)